Electron affinities of radicals, calculated (gas phase, 298.15 K, ±0.5 kcal/mol):

| radical | anion | electron affinity (kcal/mol) |
| --- | --- | --- |
| [O]C(=O)CNC(=O)OCC(=O)O | O=C([O-])CNC(=O)OCC(=O)O | 101.6 |
| O=C(O)[CH]NC(=O)OCC(=O)O | O=C(O)[CH-]NC(=O)OCC(=O)O | 51.2 |
| O=C(O)C[N]C(=O)OCC(=O)O | O=C(O)C[N-]C(=O)OCC(=O)O | 97.7 |
| O=C(O)[CH]OC(=O)NCC(=O)O | O=C(O)[CH-]OC(=O)NCC(=O)O | 50.1 |
| [O]C(=O)COC(=O)NCC(=O)O | O=C([O-])COC(=O)NCC(=O)O | 103.7 |
| [O]C(=O)CNC(=O)OCC1CC1 | O=C([O-])CNC(=O)OCC1CC1 | 92.3 |
| O=C(O)[CH]NC(=O)OCC1CC1 | O=C(O)[CH-]NC(=O)OCC1CC1 | 38.2 |
| O=C(O)C[N]C(=O)OCC1CC1 | O=C(O)C[N-]C(=O)OCC1CC1 | 80.7 |
| [O]C(=O)CNC(=O)OCCc1ccccc1 | O=C([O-])CNC(=O)OCCc1ccccc1 | 93.5 |
| O=C(O)[CH]NC(=O)OCCc1ccccc1 | O=C(O)[CH-]NC(=O)OCCc1ccccc1 | 41.9 |
| O=C(O)C[N]C(=O)OCCc1ccccc1 | O=C(O)C[N-]C(=O)OCCc1ccccc1 | 83.7 |